Computed conformers (isolated molecules, atoms numbered as in the SMILES, hydrogens last, ±0.1 kcal/mol)

C#CC/C=C/C=C/C=C\S(C)(=O)=O

conformer	shape	energy above the lowest (kcal/mol)
1	C2-C3-C4-C5 0°; C4-C5-C6-C7 -179°; C6-C7-C8-C9 -176°; C8-C9-S10-C11 82°	0.00
2	C2-C3-C4-C5 124°; C4-C5-C6-C7 180°; C6-C7-C8-C9 177°; C8-C9-S10-C11 -89°	0.60
3	C2-C3-C4-C5 -126°; C4-C5-C6-C7 179°; C6-C7-C8-C9 177°; C8-C9-S10-C11 -87°	0.70
4	C2-C3-C4-C5 0°; C4-C5-C6-C7 180°; C6-C7-C8-C9 -180°; C8-C9-S10-C11 179°	2.04
5	C2-C3-C4-C5 -124°; C4-C5-C6-C7 -179°; C6-C7-C8-C9 -180°; C8-C9-S10-C11 -180°	2.60

C#CC/C=C/C=C\C=C/S(C)(=O)=O

conformer	shape	energy above the lowest (kcal/mol)
1	C2-C3-C4-C5 1°; C4-C5-C6-C7 -180°; C6-C7-C8-C9 174°; C8-C9-S10-C11 -78°	0.00
2	C2-C3-C4-C5 -121°; C4-C5-C6-C7 -180°; C6-C7-C8-C9 175°; C8-C9-S10-C11 -81°	1.01
3	C2-C3-C4-C5 125°; C4-C5-C6-C7 -179°; C6-C7-C8-C9 173°; C8-C9-S10-C11 -79°	1.08
4	C2-C3-C4-C5 0°; C4-C5-C6-C7 180°; C6-C7-C8-C9 -180°; C8-C9-S10-C11 -180°	1.90

C#CC/C=C/C=C\C=C\S(C)(=O)=O

conformer	shape	energy above the lowest (kcal/mol)
1	C2-C3-C4-C5 -1°; C4-C5-C6-C7 179°; C6-C7-C8-C9 179°; C8-C9-S10-C11 -112°	0.00
2	C2-C3-C4-C5 -123°; C4-C5-C6-C7 -179°; C6-C7-C8-C9 -180°; C8-C9-S10-C11 112°	0.84
3	C2-C3-C4-C5 -124°; C4-C5-C6-C7 180°; C6-C7-C8-C9 179°; C8-C9-S10-C11 -114°	0.91
4	C2-C3-C4-C5 -127°; C4-C5-C6-C7 178°; C6-C7-C8-C9 180°; C8-C9-S10-C11 -113°	0.92
5	C2-C3-C4-C5 121°; C4-C5-C6-C7 180°; C6-C7-C8-C9 -178°; C8-C9-S10-C11 114°	0.94

C#CC\C=C/C=C/C=C/[S@](C)=O

conformer	shape	energy above the lowest (kcal/mol)
1	C2-C3-C4-C5 -126°; C4-C5-C6-C7 -179°; C6-C7-C8-C9 179°; C8-C9-S10-C11 118°	0.00
2	C2-C3-C4-C5 120°; C4-C5-C6-C7 179°; C6-C7-C8-C9 179°; C8-C9-S10-C11 118°	0.04
3	C2-C3-C4-C5 117°; C4-C5-C6-C7 180°; C6-C7-C8-C9 -179°; C8-C9-S10-C11 -121°	1.56
4	C2-C3-C4-C5 -127°; C4-C5-C6-C7 -179°; C6-C7-C8-C9 -179°; C8-C9-S10-C11 -121°	1.61
5	C2-C3-C4-C5 -99°; C4-C5-C6-C7 38°; C6-C7-C8-C9 179°; C8-C9-S10-C11 118°	2.07

C#CC/C=C/C=C/C=C\[N+](=O)[O-]

conformer	shape	energy above the lowest (kcal/mol)
1	C2-C3-C4-C5 1°; C4-C5-C6-C7 180°; C6-C7-C8-C9 179°; C8-C9-N10-O11 -178°	0.00
2	C2-C3-C4-C5 124°; C4-C5-C6-C7 179°; C6-C7-C8-C9 178°; C8-C9-N10-O11 4°	0.71
3	C2-C3-C4-C5 1°; C4-C5-C6-C7 25°; C6-C7-C8-C9 178°; C8-C9-N10-O11 -1°	2.89
4	C2-C3-C4-C5 -122°; C4-C5-C6-C7 25°; C6-C7-C8-C9 179°; C8-C9-N10-O11 -179°	3.76
5	C2-C3-C4-C5 -125°; C4-C5-C6-C7 -24°; C6-C7-C8-C9 -178°; C8-C9-N10-O11 0°	3.85

C#CC/C=C/C=C\C=C/[Si](C)(C)C

conformer	shape	energy above the lowest (kcal/mol)
1	C2-C3-C4-C5 0°; C4-C5-C6-C7 180°; C6-C7-C8-C9 -180°; C8-C9-Si10-C11 180°	0.00
2	C2-C3-C4-C5 122°; C4-C5-C6-C7 179°; C6-C7-C8-C9 -179°; C8-C9-Si10-C11 -62°	0.75
3	C2-C3-C4-C5 -4°; C4-C5-C6-C7 176°; C6-C7-C8-C9 -61°; C8-C9-Si10-C11 -128°	2.96
4	C2-C3-C4-C5 120°; C4-C5-C6-C7 174°; C6-C7-C8-C9 -56°; C8-C9-Si10-C11 -14°	3.29
5	C2-C3-C4-C5 -122°; C4-C5-C6-C7 -42°; C6-C7-C8-C9 173°; C8-C9-Si10-C11 -177°	3.66